Conformers of C1CNC[C@H]2CCNCC[C@@H]2C1 (calculated, gas phase, atoms numbered as in the SMILES, hydrogens last, from a machine-learned potential, ±0.004 eV)

| conformer | shape | relative energy (eV) |
| --- | --- | --- |
| 1 | differs in other angles | 0.000 |
| 2 | differs in other angles | 0.035 |
| 3 | differs in other angles | 0.042 |
| 4 | differs in other angles | 0.054 |
| 5 | differs in other angles | 0.094 |